## Bond dissociation enthalpies, calculated (isolated molecules, 298.15 K, machine-learned potential, ±0.5 kcal/mol)

### O=C(NCO)OCF

bond: radicals formed; bond dissociation enthalpy (kcal/mol)
C-F: [CH2]OC(=O)NCO + [F]; 115.5
N-H: O=C([N]CO)OCF + [H]; 110.4
O-H: [O]CNC(=O)OCF + [H]; 107.4
C-N: O=[C]OCF + [NH]CO; 103.7
C-H: O=C(NCO)O[CH]F + [H]; 103.2
C-N: [NH]C(=O)OCF + [CH2]O; 99.5
C-H: O=C(N[CH]O)OCF + [H]; 96.8
C-O: O=[C]NCO + [O]CF; 95.9
C-O: [O]C(=O)NCO + [CH2]F; 95.7
C-O: [CH2]NC(=O)OCF + [OH]; 93.3

### NCCC(=O)O

O-H: NCCC([O])=O + [H]; 110.3
C-O: NCC[C]=O + [OH]; 109.9
N-H: [NH]CCC(=O)O + [H]; 101.0
C-H: NC[CH]C(=O)O + [H]; 95.5
C-C: [CH2]CN + O=[C]O; 94.7
C-H: N[CH]CC(=O)O + [H]; 92.2
C-N: [NH2] + [CH2]CC(=O)O; 87.0
C-C: [CH2]N + [CH2]C(=O)O; 80.3

### N=C(CC(F)(F)F)OCN

C-F: N=C(C[C](F)F)OCN + [F]; 127.3
N-H: [NH]COC(=N)CC(F)(F)F + [H]; 105.3
N-H: [N]=C(CC(F)(F)F)OCN + [H]; 99.1
C-H: N=C(CC(F)(F)F)O[CH]N + [H]; 98.9
C-O: N=[C]CC(F)(F)F + NC[O]; 98.8
C-H: N=C([CH]C(F)(F)F)OCN + [H]; 97.4
C-C: N=[C]OCN + [CH2]C(F)(F)F; 93.3
C-N: [CH2]OC(=N)CC(F)(F)F + [NH2]; 92.5
C-C: [CH2]C(=N)OCN + F[C](F)F; 92.1
C-O: N=C([O])CC(F)(F)F + [CH2]N; 81.0

### CC(=O)ON1CCC(c2ccccc2)CC1=O

C-H: CC(=O)ON1CCC(c2cc[c]cc2)CC1=O + [H]; 112.9
C-H: CC(=O)ON1CCC(c2c[c]ccc2)CC1=O + [H]; 112.8
C-H: CC(=O)ON1CCC(c2[c]cccc2)CC1=O + [H]; 112.2
C-C: CC(=O)ON1CC[CH]CC1=O + [c]1ccccc1; 102.3
C-H: CC(=O)ON1C[CH]C(c2ccccc2)CC1=O + [H]; 100.4
C-H: [CH2]C(=O)ON1CCC(c2ccccc2)CC1=O + [H]; 99.1
C-C: [CH3] + O=[C]ON1CCC(c2ccccc2)CC1=O; 95.6
C-H: CC(=O)ON1CCC(c2ccccc2)[CH]C1=O + [H]; 94.5
C-H: CC(=O)ON1[CH]CC(c2ccccc2)CC1=O + [H]; 93.7
C-H: CC(=O)ON1CC[C](c2ccccc2)CC1=O + [H]; 88.4
C-O: C[C]=O + [O]N1CCC(c2ccccc2)CC1=O; 72.8
N-O: CC([O])=O + O=C1CC(c2ccccc2)CC[N]1; 60.8